# Geometry and vibrations (calculated, isolated molecules, Å, at the energy minimum)

## CN(C)[C@H]1C[C@H]2[C@H](O1)S[C@@](Cl)(NO)[C@@H]2C#N, C9H14ClN3O2S

Frequencies (harmonic, cm-1): 17, 51, 79, 95, 113, 132, 165, 205, 210, 232, 241, 264, 271, 305, 318, 345, 353, 386, 406, 436, 438, 484, 494, 497, 550, 578, 620, 644, 702, 792, 836, 842, 853, 892, 921, 944, 992, 1022, 1049, 1069, 1075, 1118, 1123, 1130, 1140, 1169, 1178, 1193, 1200, 1228, 1254, 1279, 1303, 1320, 1324, 1351, 1359, 1386, 1408, 1426, 1431, 1443, 1470, 1480, 1492, 1500, 1510, 1517, 1532, 2298, 2987, 3000, 3003, 3056, 3069, 3076, 3082, 3090, 3096, 3129, 3132, 3145, 3482, 3649
Zero-point energy: 149.4 kcal/mol
Entropy at 298.15 K (vibrations below 60 cm^-1 counted as 60): 530.6 J/(mol K)
Rotational constants (GHz): 0.831, 0.273, 0.248

30
CN(C)[C@H]1C[C@H]2[C@H](O1)S[C@@](Cl)(NO)[C@@H]2C#N
O -0.2512 -1.4785 0.8669
H 4.2321 2.1069 -1.6008
H 0.0235 1.0083 0.3617
N 3.7439 0.3374 -1.0214
H -3.3312 0.5907 2.1158
O 4.1180 1.2465 -2.0361
C 2.6148 0.8237 -0.2996
H 1.6285 0.2644 -2.1129
H -3.1106 -2.8672 1.1991
C 0.2336 0.3301 -0.4682
Cl 2.9743 2.4538 0.4545
H 4.5346 0.2061 -0.3969
N -2.5714 -0.8778 0.8633
H -3.9136 -1.6847 2.2373
C -1.4716 -1.2489 0.0511
H -1.7090 -2.2090 -0.4057
C -2.4076 0.3766 1.5824
H -1.5860 0.3406 2.3061
H -1.8460 0.5439 -1.1580
N 0.8250 3.2800 -2.2257
H -2.2310 1.1947 0.8868
S 2.2478 -0.3433 1.0585
C 1.1052 2.2447 -1.7941
C 1.3803 0.9118 -1.2696
C 0.7973 -0.9311 0.1361
H -2.2252 -2.1331 2.5494
H 1.1443 -1.6257 -0.6391
C -1.0698 -0.2040 -1.0270
C -2.9687 -1.9494 1.7668
H -0.9101 -0.7074 -1.9805

## CN(C)[C@H]1C[C@@H]2[C@H](C#N)[C@](Cl)(NO)S[C@H]2O1, C9H14ClN3O2S

Frequencies (harmonic, cm-1): 23, 53, 82, 106, 112, 129, 162, 200, 208, 232, 242, 266, 272, 309, 315, 340, 354, 383, 391, 430, 436, 447, 491, 499, 516, 574, 698, 718, 745, 786, 799, 826, 852, 872, 915, 929, 951, 1003, 1039, 1060, 1074, 1107, 1118, 1123, 1136, 1153, 1183, 1193, 1228, 1240, 1250, 1273, 1287, 1321, 1328, 1354, 1358, 1387, 1391, 1412, 1430, 1442, 1479, 1479, 1492, 1501, 1510, 1518, 1532, 2291, 2999, 3000, 3002, 3066, 3073, 3082, 3089, 3094, 3117, 3128, 3130, 3142, 3505, 3788
Zero-point energy: 149.5 kcal/mol
Entropy at 298.15 K (vibrations below 60 cm^-1 counted as 60): 530.6 J/(mol K)
Rotational constants (GHz): 0.824, 0.279, 0.250

30
CN(C)[C@H]1C[C@@H]2[C@H](C#N)[C@](Cl)(NO)S[C@H]2O1
C 2.9562 -2.1233 1.5324
N -0.6343 2.0421 -3.2021
C -0.5397 0.0181 -0.3882
C 0.6079 -2.5850 1.3821
N -2.1521 3.2166 -0.4767
C 0.3799 0.9985 0.3000
C -1.5993 0.8719 -1.0648
H -0.2328 -2.7019 0.7009
N 1.7876 -2.1293 0.6626
H -1.0440 -0.5380 0.4040
H 3.8272 -1.7999 0.9653
H 0.1320 -1.8797 -1.2810
C 0.4807 -0.8734 -1.0673
H 0.8453 1.6872 -0.4149
H 0.8380 -0.4242 -1.9938
C -1.0646 1.5483 -2.2490
H 0.8222 -3.5611 1.8120
H -2.7949 3.5194 -2.2210
H 0.3191 -1.9026 2.1891
H -2.4766 0.3068 -1.3693
H 2.5834 -0.6523 -0.4842
O 1.3380 0.2068 0.9265
O -3.2327 3.2520 -1.4060
Cl -3.5698 1.2910 0.7925
H 2.8327 -1.4581 2.3938
S -0.7430 1.9502 1.3639
H -2.4074 3.8549 0.2694
C -2.0227 1.8953 0.0496
C 1.6285 -0.8961 -0.0199
H 3.1352 -3.1340 1.8940

## CN(C)[C@H]1C[C@@H]2[C@H](O1)S[C@](Cl)(NO)[C@@H]2C#N, C9H14ClN3O2S

Frequencies (harmonic, cm-1): 36, 45, 70, 77, 114, 156, 176, 188, 196, 209, 226, 253, 267, 307, 325, 337, 342, 362, 396, 414, 457, 466, 480, 504, 563, 579, 643, 688, 745, 781, 814, 851, 870, 887, 899, 926, 996, 1008, 1039, 1049, 1073, 1076, 1087, 1121, 1136, 1142, 1188, 1196, 1214, 1238, 1266, 1295, 1299, 1317, 1334, 1345, 1351, 1372, 1387, 1392, 1441, 1449, 1484, 1489, 1498, 1509, 1512, 1516, 1530, 2292, 2992, 3000, 3057, 3068, 3086, 3090, 3095, 3096, 3104, 3127, 3142, 3166, 3512, 3797
Zero-point energy: 149.6 kcal/mol
Entropy at 298.15 K (vibrations below 60 cm^-1 counted as 60): 534.2 J/(mol K)
Rotational constants (GHz): 0.758, 0.312, 0.288

30
CN(C)[C@H]1C[C@@H]2[C@H](O1)S[C@](Cl)(NO)[C@@H]2C#N
H 0.6899 1.0161 -3.9835
H 1.0056 2.2496 1.0021
O -2.0431 -1.3747 2.7716
H 0.3454 -1.9232 -1.7758
N -2.0826 1.8011 2.9620
H 1.4192 -0.5553 -3.5963
H -2.6246 -0.6597 2.4941
H -1.0831 0.2808 0.0419
H -0.9973 2.0131 -0.2751
N -0.2488 0.0211 -2.4022
H 2.7692 0.6718 0.6692
C -1.0586 1.3223 2.7184
C 0.4751 -0.0025 -3.6659
H -0.8343 -2.3427 1.6022
C 0.3974 0.8311 -1.4311
C 1.7707 0.3221 0.4165
C -0.4095 1.1052 -0.1687
C -0.5581 -1.3351 -1.9718
H 0.9750 1.0576 3.0520
N -1.0016 -1.3629 1.8024
H 0.6703 1.7644 -1.9259
H -0.1477 -0.4746 -4.4234
C 0.6433 1.2234 0.9317
C 0.2180 -0.8019 2.3401
H -1.1658 -1.3298 -1.0711
S 1.5798 -1.3088 1.2658
C 0.2262 0.7419 2.3260
H -1.1283 -1.8213 -2.7608
Cl 0.5364 -1.3807 4.0225
O 1.6620 0.2517 -0.9671

## CN(C)[C@H]1C[C@H]2C[C@](P(C)C)(C(C)(C)C)C[C@@H]21, C15H30NP

Frequencies (harmonic, cm-1): 54, 64, 80, 96, 111, 152, 169, 188, 193, 224, 234, 244, 260, 268, 276, 278, 282, 297, 306, 322, 332, 345, 353, 354, 379, 382, 404, 422, 464, 479, 508, 543, 555, 633, 669, 693, 714, 746, 821, 837, 846, 859, 868, 900, 912, 934, 940, 946, 950, 962, 966, 971, 993, 1024, 1046, 1059, 1062, 1070, 1080, 1091, 1111, 1122, 1144, 1162, 1185, 1202, 1216, 1224, 1250, 1253, 1254, 1257, 1265, 1276, 1283, 1290, 1316, 1320, 1322, 1334, 1364, 1399, 1401, 1417, 1429, 1433, 1439, 1465, 1469, 1471, 1478, 1484, 1486, 1490, 1494, 1496, 1498, 1502, 1503, 1504, 1509, 1514, 1518, 1524, 1530, 2913, 2933, 2939, 3025, 3028, 3032, 3035, 3036, 3040, 3049, 3052, 3058, 3063, 3074, 3077, 3096, 3100, 3101, 3104, 3106, 3107, 3109, 3114, 3117, 3121, 3124, 3126, 3131, 3133, 3154
Zero-point energy: 268.6 kcal/mol
Entropy at 298.15 K (vibrations below 60 cm^-1 counted as 60): 583.2 J/(mol K)
Rotational constants (GHz): 0.696, 0.263, 0.236

47
CN(C)[C@H]1C[C@H]2C[C@](P(C)C)(C(C)(C)C)C[C@@H]21
H -1.3689 -3.1091 1.7570
H 0.0895 -0.0997 2.1388
P -2.5122 0.0331 1.0424
C 2.6264 0.6325 0.5682
H -0.4179 -3.9212 -1.1215
H -1.9177 -1.6079 -2.2621
H -1.0855 1.8371 1.9792
H 0.6251 -3.1226 0.0484
C -0.9661 -0.7621 0.3009
H -2.1169 -4.0716 0.4831
H -2.7939 -1.5170 2.9394
H 0.4225 1.5932 0.3935
C 2.1344 1.2675 -0.7748
H -1.5681 -0.2941 3.3170
C 1.6146 3.1367 -2.1372
H -3.2809 0.1331 3.3067
C -0.5087 0.1659 -0.9114
H 1.6541 -1.0610 -0.2764
H 4.1996 2.4226 -2.0258
H -2.9677 -2.6774 1.1287
N 2.3620 2.6762 -0.9817
H 0.3923 -2.4254 -1.5590
C -1.9748 1.7661 1.3506
C -2.5192 -0.4738 2.8154
C 0.7199 0.8314 -0.3323
H 1.7600 4.2083 -2.2636
H 4.3209 2.6140 -0.2641
H -0.2370 -0.4489 -1.7688
H -2.7980 2.2577 1.8697
C -1.9825 -3.0557 0.8573
C -0.1046 -2.9478 -0.7419
H -3.2420 -1.5722 -1.0954
H 3.9383 4.0112 -1.2755
H 0.5531 2.9462 -1.9849
C 0.2533 -0.7922 1.3121
H 0.3944 -1.7841 1.7393
H 2.5290 1.3666 1.3683
C 1.3821 -0.2825 0.4406
H -2.6258 -3.1147 -1.6956
C -1.3389 -2.1938 -0.2331
H 3.6085 0.1658 0.5932
H -1.8024 2.3042 0.4209
H 1.9265 2.6319 -3.0656
C 3.7788 2.9416 -1.1495
H -1.3068 0.8368 -1.2334
H 2.4920 0.6614 -1.6260
C -2.3407 -2.1064 -1.3909